Geometry (computed, isolated molecules, Å, at the energy minimum)

**NC(=O)c1ncncc1C(=O)Nc1ccccc1C(F)(F)F, C13H9F3N4O2**

Rotational constants (GHz): 0.496, 0.185, 0.161

31
C13H9F3N4O2
N -1.5995 1.2915 -3.6836
C -1.1437 1.0366 -2.4477
O 0.0423 0.8874 -2.1917
C -2.2338 0.9653 -1.3991
N -3.3638 1.5812 -1.7844
C -4.3704 1.6294 -0.9269
N -4.3887 1.1035 0.2977
C -3.2903 0.4494 0.6499
C -2.1432 0.3369 -0.1533
C -1.0741 -0.5300 0.4893
O -1.4469 -1.3837 1.2777
N 0.2199 -0.2506 0.2160
C 1.3125 -0.9186 0.8057
C 1.2531 -2.2746 1.1220
C 2.3541 -2.9099 1.6804
C 3.5274 -2.2096 1.9263
C 3.5943 -0.8589 1.6140
C 2.4951 -0.2097 1.0639
C 2.5779 1.2625 0.7783
F 2.3590 1.5346 -0.5171
F 1.6708 1.9601 1.4763
F 3.7755 1.7672 1.0839
H -2.5582 1.5703 -3.7955
H -0.9237 1.4486 -4.4085
H -5.2643 2.1428 -1.2534
H -3.2857 -0.0291 1.6187
H 0.3912 0.3930 -0.5561
H 0.3432 -2.8189 0.9339
H 2.2905 -3.9620 1.9183
H 4.3831 -2.7063 2.3588
H 4.4960 -0.2986 1.8059

**CCn1nc(/C(O)=C\c2ncnn2C)cc1C(F)(F)F, C11H12F3N5O**

Rotational constants (GHz): 0.605, 0.183, 0.147

32
C11H12F3N5O
C 2.8604 -2.9287 -2.0823
C 1.3460 -3.0201 -2.1130
N 0.7283 -2.0236 -1.2495
N 0.6353 -0.7646 -1.6695
C 0.1027 -0.0683 -0.6541
C -0.1008 1.3601 -0.9073
O 0.3210 1.7543 -2.1372
C -0.6304 2.3290 -0.1310
C -1.1817 2.2908 1.2020
N -1.3067 1.2858 2.0678
C -1.8977 1.8706 3.1350
N -2.1503 3.1594 3.0039
N -1.6858 3.4172 1.7595
C -1.7759 4.7521 1.2120
C -0.1424 -0.9063 0.4509
C 0.2775 -2.1434 0.0248
C 0.2629 -3.4402 0.7543
F -0.1731 -3.2743 1.9963
F 1.4852 -3.9926 0.8179
F -0.5291 -4.3450 0.1595
H 3.2387 -3.1325 -1.0829
H 3.2866 -3.6578 -2.7693
H 3.1838 -1.9354 -2.3856
H 0.9993 -3.9974 -1.7879
H 0.9611 -2.8378 -3.1135
H 0.6617 0.9687 -2.5869
H -0.6444 3.3009 -0.6057
H -2.1501 1.3366 4.0342
H -2.2510 5.3698 1.9652
H -0.7848 5.1431 0.9916
H -2.3775 4.7532 0.3058
H -0.5688 -0.6234 1.3948

**CC(=O)NCOC(=O)C[N+](=O)[O-], C5H8N2O5**

Rotational constants (GHz): 1.401, 0.631, 0.521

20
C5H8N2O5
C -0.3776 -0.1751 -2.9092
C -0.3942 0.9057 -1.8637
O -1.3201 1.6718 -1.7069
N 0.7367 0.9621 -1.0739
C 0.7223 1.7162 0.1225
O 0.0662 0.9943 1.2032
C 0.7195 -0.0945 1.5996
O 1.8250 -0.4146 1.2463
C -0.1234 -0.9145 2.5464
N -0.9988 -1.8395 1.7524
O -0.8894 -1.8283 0.5374
O -1.7531 -2.5422 2.3974
H -0.7417 -1.0961 -2.4535
H -1.0461 0.1041 -3.7163
H 0.6236 -0.3537 -3.2959
H 1.3963 0.2054 -1.1288
H 1.7334 1.9515 0.4363
H 0.1137 2.6007 -0.0119
H -0.7917 -0.3074 3.1477
H 0.4992 -1.5458 3.1709

**COC(=O)/C(C)=C/C(F)(F)F, C6H7F3O2**

Rotational constants (GHz): 2.133, 0.580, 0.498

18
C6H7F3O2
C -0.6982 0.8178 -3.0097
O -0.7135 0.5942 -1.5946
C 0.3902 0.0047 -1.1191
O 1.3260 -0.3164 -1.8087
C 0.3590 -0.2234 0.3582
C 1.5793 -0.8903 0.9067
C -0.7111 0.1654 1.0569
C -0.8494 -0.0165 2.5365
F 0.1141 0.6098 3.2249
F -2.0181 0.4758 2.9576
F -0.8097 -1.3055 2.9002
H -0.6061 -0.1273 -3.5378
H 0.1351 1.4606 -3.2796
H -1.6434 1.2958 -3.2371
H 1.7199 -1.8532 0.4184
H 2.4592 -0.2919 0.6763
H 1.5170 -1.0383 1.9787
H -1.5503 0.6388 0.5723

**COC(=O)/C(C)=C\C(F)(F)F, C6H7F3O2**

Rotational constants (GHz): 1.525, 0.883, 0.669

18
C6H7F3O2
C 1.6145 1.7365 -1.3938
O 0.7683 0.6377 -1.0282
C -0.1151 0.9172 -0.0693
O -0.2803 2.0078 0.4146
C -0.9342 -0.2765 0.3126
C -2.4110 -0.0327 0.3211
C -0.4008 -1.4425 0.6779
C 1.0593 -1.7546 0.7869
F 1.2408 -2.7164 1.7034
F 1.5770 -2.2102 -0.3584
F 1.7964 -0.7072 1.1705
H 2.2526 1.3575 -2.1827
H 2.2041 2.0501 -0.5366
H 1.0154 2.5721 -1.7445
H -2.7628 0.2178 -0.6800
H -2.9482 -0.9084 0.6751
H -2.6341 0.8157 0.9659
H -1.0420 -2.2639 0.9655

**C#C[C@@]1(C)N(C)[C@@H]2C[C@@H](SC)CC[C@]21CC, C14H23NS**

Rotational constants (GHz): 0.715, 0.365, 0.314

39
C14H23NS
C 2.0031 -0.5795 2.8733
C 1.8096 -0.7741 1.6981
C 1.5935 -1.0333 0.2678
C 2.9096 -1.4446 -0.3684
N 0.4725 -2.0065 0.0064
C 0.2841 -3.1058 0.9311
C -0.4625 -0.8777 0.1148
C -1.7912 -0.6656 -0.5582
C -2.1794 0.7843 -0.1659
S -2.7891 0.7586 1.5569
C -3.7795 2.2616 1.5386
C -1.0539 1.8310 -0.3502
C 0.3371 1.4380 0.1957
C 0.6426 0.0626 -0.3682
C 0.8130 0.0803 -1.8910
C 1.9379 0.9938 -2.3690
H 2.1694 -0.4022 3.9069
H 3.6788 -0.6938 -0.1935
H 2.7933 -1.6096 -1.4356
H 3.2430 -2.3761 0.0898
H 1.1436 -3.7740 0.8883
H 0.1520 -2.7687 1.9668
H -0.5972 -3.6698 0.6288
H -0.6149 -0.6708 1.1871
H -1.7134 -0.7555 -1.6420
H -2.5665 -1.3508 -0.2143
H -3.0353 1.0934 -0.7689
H -3.1671 3.1438 1.3643
H -4.2411 2.3472 2.5194
H -4.5607 2.1981 0.7833
H -0.9698 2.0484 -1.4180
H -1.3733 2.7626 0.1190
H 1.0632 2.2027 -0.0827
H 0.3088 1.3918 1.2849
H 0.9739 -0.9397 -2.2369
H -0.1132 0.4067 -2.3635
H 2.8779 0.7794 -1.8630
H 1.7016 2.0426 -2.1927
H 2.0997 0.8711 -3.4394